Computed enthalpies of homolysis (gas phase, 298.15 K, some bonds left out, ±0.5 kcal/mol)

**CC(=O)CC=C=CCN**

bond: radicals formed | enthalpy of homolysis (kcal/mol)
- N-H: CC(=O)CC=C=CC[NH] + hydrogen atom ([H]) | 101.0
- C-H: [CH2]C(=O)CC=C=CCN + hydrogen atom ([H]) | 96.7
- C-H: CC(=O)C[C]=C=CCN + hydrogen atom ([H]) | 89.0
- C-H: CC(=O)CC=C=[C]CN + hydrogen atom ([H]) | 88.7
- C-C: methyl radical ([CH3]) + NCC=C=CC[C]=O | 84.4
- C-H: CC(=O)[CH]C=C=CCN + hydrogen atom ([H]) | 81.1
- C-H: CC(=O)CC=C=C[CH]N + hydrogen atom ([H]) | 77.1
- C-N: [CH2]C=C=CCC(C)=O + amino radical ([NH2]) | 73.6
- C-C: [CH2]C(C)=O + [CH]=C=CCN | 73.4
- C-C: [CH]=C=CCC(C)=O + [CH2]N | 72.4
- C-C: acetyl radical (C[C]=O) + [CH2]C=C=CCN | 70.4

**CC(=O)NCS(C)=O**

- C-H: [CH2]S(=O)CNC(C)=O + hydrogen atom ([H]) | 101.5
- C-H: [CH2]C(=O)NCS(C)=O + hydrogen atom ([H]) | 98.3
- C-N: CC([NH])=O + [CH2]S(C)=O | 97.3
- C-N: acetyl radical (C[C]=O) + CS(=O)C[NH] | 96.8
- C-H: CC(=O)N[CH]S(C)=O + hydrogen atom ([H]) | 92.6
- C-C: methyl radical ([CH3]) + CS(=O)CN[C]=O | 89.9
- C-S: CC(=O)NC[S]=O + methyl radical ([CH3]) | 56.9
- C-S: [CH2]NC(C)=O + C[S]=O | 49.5

**O=CC1CC(F)OC1=O**

- C-F: O=CC1C[CH]OC1=O + fluorine atom ([F]) | 117.8
- C-H: O=CC1C[C](F)OC1=O + hydrogen atom ([H]) | 102.6
- C-H: O=CC1[CH]C(F)OC1=O + hydrogen atom ([H]) | 102.2
- C-H: O=[C]C1CC(F)OC1=O + hydrogen atom ([H]) | 92.4
- C-H: O=C[C]1CC(F)OC1=O + hydrogen atom ([H]) | 89.2
- C-C: formyl radical ([CH]=O) + O=C1[CH]CC(F)O1 | 77.3

**CC1CCCC1F**

- C-F: CC1[CH]CCC1 + fluorine atom ([F]) | 112.9
- C-H: [CH2]C1CCCC1F + hydrogen atom ([H]) | 101.6
- C-H: CC1CCC[C]1F + hydrogen atom ([H]) | 98.2
- C-H: CC1[CH]CCC1F + hydrogen atom ([H]) | 97.7
- C-H: CC1CC[CH]C1F + hydrogen atom ([H]) | 97.4
- C-H: CC1C[CH]CC1F + hydrogen atom ([H]) | 96.7
- C-H: C[C]1CCCC1F + hydrogen atom ([H]) | 94.7
- C-C: methyl radical ([CH3]) + FC1[CH]CCC1 | 87.0